Reaction enthalpies from bond strengths (computed, gas phase, 298.15 K, bond dissociation enthalpies in kcal/mol, machine-learned potential, ±0.5 kcal/mol)

OCCC=NCc1cccs1 + hydrogen peroxide (OO) -> 2-hydroxymethylthiophene (OCc1cccs1) + OCCC=NO: ΔH -29.3 kcal/mol
  broken: C-N in OCCC=NCc1cccs1 61.3, O-O in hydrogen peroxide (OO) 50.1
  formed: C-O in 2-hydroxymethylthiophene (OCc1cccs1) 78.8, N-O in OCCC=NO 61.9

OCc1ccc(CCl)cc1 + ammonia (N) -> hydroxylamine (NO) + Cc1ccc(CCl)cc1: ΔH 35.3 kcal/mol
  broken: O-C in OCc1ccc(CCl)cc1 81.0, N-H in ammonia (N) 107.2
  formed: O-N in hydroxylamine (NO) 63.6, C-H in Cc1ccc(CCl)cc1 89.3